Distorted molecules: calculated positions (Å) and forces (eV/Å, ±0.009); atoms in the order of the SMILES, hydrogens last

**C#CC/C(=N/CC(C)C)OC**

Energy above the relaxed shape: 2.169 eV

atom x y z Fx Fy Fz
C1 -1.402 0.870 -4.200 1.365 -3.757 -16.787
C2 -1.432 1.094 -3.127 -1.109 3.259 17.522
C3 -1.554 1.312 -1.563 -0.503 1.648 -3.189
C4 -0.954 0.233 -0.799 4.683 2.102 3.399
N5 0.148 0.540 -0.067 -3.824 0.597 -3.105
C6 0.683 -0.460 0.748 1.998 -1.598 -0.412
C7 2.003 0.002 1.484 -3.515 -2.319 -0.294
C8 2.609 -1.211 2.119 2.043 2.079 0.738
C9 1.673 1.082 2.416 -1.751 1.150 0.598
O10 -1.524 -0.927 -0.687 -1.420 -2.140 -0.175
C11 -2.848 -1.163 -1.284 2.014 3.044 0.499
H12 -1.192 0.581 -5.266 -0.632 0.666 1.930
H13 -1.050 2.288 -1.324 -0.566 -1.183 -0.097
H14 -2.633 1.361 -1.304 0.609 0.296 -0.355
H15 -0.039 -0.923 1.387 -0.601 0.088 1.114
H16 0.918 -1.330 0.097 0.372 0.230 0.186
H17 2.619 0.332 0.743 1.788 1.078 -2.147
H18 2.009 -1.531 2.915 -1.090 -1.117 0.826
H19 3.513 -0.824 2.642 -0.130 -0.509 -0.302
H20 2.927 -1.939 1.411 -0.097 -0.777 -0.329
H21 1.054 1.866 1.906 1.029 -0.350 0.261
H22 0.960 0.718 3.172 0.477 -0.083 0.171
H23 2.560 1.471 2.887 0.131 0.462 0.280
H24 -2.805 -0.867 -2.297 -0.097 0.282 -1.147
H25 -2.976 -2.161 -1.223 -0.677 -3.056 0.471
H26 -3.565 -0.560 -0.762 -0.500 -0.091 0.342

Bond to hydrogen, length, relaxed length, force on H away from its neighbour:
C1–H12 1.124 1.061 -2.119
C3–H13 1.124 1.087 -1.301
C3–H14 1.111 1.091 -0.661
C6–H15 1.070 1.096 1.033
C6–H16 1.112 1.095 -0.210
C7–H17 1.019 1.093 2.993
C8–H18 1.047 1.092 1.594
C8–H19 1.114 1.090 -0.424
C8–H20 1.064 1.090 0.721
C9–H21 1.122 1.088 -0.931
C9–H22 1.101 1.093 -0.164
C9–H23 1.077 1.089 0.397
C11–H24 1.056 1.089 1.175
C11–H25 1.008 1.085 3.140
C11–H26 1.072 1.089 0.450

**Fc1cncs1**

Energy above the relaxed shape: 0.168 eV

atom x y z Fx Fy Fz
F1 -1.764 -0.258 -1.620 -0.113 -0.215 -0.061
C2 -0.792 -0.194 -0.725 0.231 1.017 0.260
C3 0.143 0.817 -0.617 -0.823 -3.822 1.812
N4 0.990 0.578 0.430 0.546 0.400 0.658
C5 0.668 -0.476 1.139 0.605 0.990 -0.179
S6 -0.685 -1.319 0.581 -0.729 -0.429 -0.643
H7 0.264 1.583 -1.273 0.375 2.012 -1.540
H8 1.198 -0.782 2.037 -0.092 0.050 -0.307

Bond to hydrogen, length, relaxed length, force on H away from its neighbour:
C3–H7 1.016 1.077 2.557
C5–H8 1.087 1.078 -0.313

**C=C[C@@H](N)Cc1ccc(OC)cc1**

Energy above the relaxed shape: 3.638 eV

atom x y z Fx Fy Fz
C1 -1.956 -0.183 4.288 -0.117 1.854 2.533
C2 -1.030 -0.838 3.611 -1.211 4.206 -3.939
C3 -0.475 -0.213 2.182 -2.358 0.056 6.233
N4 0.899 -0.524 2.351 2.724 1.219 -6.618
C5 -1.168 -0.812 1.056 2.727 -2.833 -3.174
C6 -0.470 -0.343 -0.241 -4.185 2.387 0.086
C7 0.451 -1.042 -0.959 0.435 -1.126 2.525
C8 1.055 -0.464 -2.002 -1.779 2.825 -2.337
C9 0.479 0.691 -2.541 0.908 3.941 -1.402
O10 1.024 1.482 -3.652 0.812 -3.675 0.641
C11 2.059 0.727 -4.392 1.649 3.869 0.089
C12 -0.531 1.504 -1.927 0.382 -4.605 2.467
C13 -1.083 0.913 -0.771 4.840 -3.048 -1.827
H14 -2.316 -0.672 5.258 -0.026 0.964 -1.584
H15 -2.104 0.943 4.125 -0.037 -1.816 0.422
H16 -1.105 -1.826 3.677 0.907 -4.215 0.416
H17 -0.864 0.825 2.239 0.972 0.107 -0.014
H18 1.405 -0.049 1.383 -1.330 -1.919 3.137
H19 1.410 -0.049 3.044 -0.091 0.855 1.413
H20 -0.978 -1.891 1.000 0.039 -0.169 0.615
H21 -2.214 -0.765 0.948 -1.206 0.911 0.489
H22 0.928 -1.970 -0.628 -0.627 0.200 0.383
H23 1.864 -0.928 -2.410 1.987 -0.957 -1.454
H24 1.794 -0.195 -4.838 -0.733 -0.959 0.059
H25 2.336 1.448 -5.225 -0.535 -0.937 0.781
H26 3.046 0.674 -3.823 -1.479 -0.323 -0.242
H27 -0.872 2.436 -2.193 -0.339 1.715 -1.346
H28 -1.858 1.295 -0.254 -2.327 1.472 1.647

Bond to hydrogen, length, relaxed length, force on H away from its neighbour:
C1–H14 1.144 1.079 -1.746
C1–H15 1.147 1.083 -1.837
C2–H16 0.993 1.086 4.153
C3–H17 1.110 1.099 -0.241
N4–H18 1.191 1.012 -3.880
N4–H19 0.983 1.012 1.361
C5–H20 1.097 1.091 0.142
C5–H21 1.053 1.091 1.189
C7–H22 1.095 1.083 -0.327
C8–H23 1.018 1.079 2.598
C11–H24 1.058 1.092 0.995
C11–H25 1.136 1.086 -1.298
C11–H26 1.140 1.091 -1.386
C12–H27 1.027 1.081 2.017
C13–H28 1.007 1.083 3.195

**Cc1ccc(/C=C/OCC(F)F)cc1**

Energy above the relaxed shape: 1.472 eV

atom x y z Fx Fy Fz
C1 -0.815 2.960 -3.849 -3.311 -1.633 0.360
C2 -0.676 2.040 -2.629 3.722 -0.367 -1.347
C3 0.682 1.450 -2.397 -3.494 1.394 0.140
C4 0.856 0.685 -1.276 1.956 0.529 -1.935
C5 -0.141 0.436 -0.423 -3.623 -2.344 3.786
C6 0.085 -0.491 0.783 -0.469 1.077 -0.825
C7 0.994 -1.460 0.897 -0.510 1.774 -3.404
O8 1.199 -2.324 1.833 0.805 -1.419 1.920
C9 0.471 -2.103 2.978 -1.818 -0.133 2.025
C10 0.907 -3.112 4.057 1.725 4.311 -0.399
F11 2.200 -2.788 4.494 -1.060 -0.221 -0.267
F12 0.097 -2.989 5.090 -0.577 -0.374 0.728
C13 -1.485 0.881 -0.599 4.014 2.680 -4.632
C14 -1.692 1.770 -1.770 0.088 -1.982 2.314
H15 -0.170 2.751 -4.663 0.848 -0.219 -0.454
H16 -1.886 2.883 -4.269 1.430 -0.244 0.513
H17 -0.803 3.967 -3.574 0.637 1.661 0.496
H18 1.484 1.714 -3.040 0.454 0.038 -0.519
H19 1.813 0.250 -1.076 0.493 -0.046 0.096
H20 -0.630 -0.370 1.553 -0.586 0.288 0.740
H21 1.563 -1.666 0.021 0.807 -0.219 -0.361
H22 0.512 -1.057 3.386 0.407 -0.840 -0.461
H23 -0.628 -2.306 2.811 0.889 0.128 -0.018
H24 0.987 -4.037 3.653 -0.138 -3.181 -0.731
H25 -2.247 0.732 0.042 -2.195 -0.775 2.108
H26 -2.657 2.178 -1.990 -0.496 0.114 0.128

Bond to hydrogen, length, relaxed length, force on H away from its neighbour:
C1–H15 1.059 1.088 0.908
C1–H16 1.153 1.089 -1.499
C1–H17 1.044 1.091 1.740
C3–H18 1.061 1.082 0.667
C4–H19 1.070 1.081 0.478
C6–H20 1.058 1.082 0.968
C7–H21 1.065 1.079 0.771
C9–H22 1.124 1.092 -0.935
C9–H23 1.130 1.093 -0.885
C10–H24 1.013 1.089 3.187
C13–H25 1.007 1.083 3.118
C14–H26 1.071 1.083 0.464